**Bond dissociation enthalpy by substituent, computed (isolated molecules, 298.15 K, machine-learned potential, ±0.5 kcal/mol)**

substituent: molecule, product, bond dissociation enthalpy (kcal/mol)
- methylsulfonyl: CS(=O)(=O)CCCCN, CS(=O)(=O)C[CH]CCN + [H], 94.8
- carbamoyl: NCCCCC(N)=O, NCC[CH]CC(N)=O + [H], 96.8
- sulfooxy: NCCCCOS(=O)(=O)O, NCC[CH]COS(=O)(=O)O + [H], 97.5
- mercapto: NCCCCS, NCC[CH]CS + [H], 97.8
- H: CCCCN, C[CH]CCN + [H], 98.3
- methyl: CCCCCN, CC[CH]CCN + [H], 98.6
- phenyl: NCCCCc1ccccc1, NCC[CH]Cc1ccccc1 + [H], 98.6
- cyclopropyl: NCCCCC1CC1, NCC[CH]CC1CC1 + [H], 99.1
- methoxy: COCCCCN, COC[CH]CCN + [H], 99.1
- vinyl: C=CCCCCN, C=CC[CH]CCN + [H], 99.1
- fluoro: NCCCCF, NCC[CH]CF + [H], 99.2
- trifluoromethyl: NCCCCC(F)(F)F, NCC[CH]CC(F)(F)F + [H], 99.4